Electron affinities of radicals (computed, gas phase, 298.15 K, ±0.5 kcal/mol)

radical                  anion                     electron affinity (kcal/mol)
[NH]c1nccc(Br)n1         [NH-]c1nccc(Br)n1         66.7
[NH]c1nccc(C(F)(F)F)n1   [NH-]c1nccc(C(F)(F)F)n1   67.8
[NH]c1nccc(Cc2ccccc2)n1  [NH-]c1nccc(Cc2ccccc2)n1  58.3
[NH]c1nccc(Cl)n1         [NH-]c1nccc(Cl)n1         65.5